Computed conformers (gas phase, atoms numbered as in the SMILES, hydrogens last, ±0.4 kJ/mol)

O=C(O)[C@@H](CCO)OC(F)(F)F:

conformer,shape,ΔE (kJ/mol)
1,O1-C2-O3-H13 0°; O1-C2-C4-C5 -103°; C2-C4-C5-C6 -174°; C4-C5-C6-O7 63°; C5-C6-O7-H19 -168°,0.00
2,O1-C2-O3-H13 1°; O1-C2-C4-C5 83°; C2-C4-C5-C6 -173°; C4-C5-C6-O7 62°; C5-C6-O7-H19 -171°,0.99
3,O1-C2-O3-H13 -2°; O1-C2-C4-C5 51°; C2-C4-C5-C6 68°; C4-C5-C6-O7 -57°; C5-C6-O7-H19 -59°,3.34
4,O1-C2-O3-H13 2°; O1-C2-C4-C5 87°; C2-C4-C5-C6 -67°; C4-C5-C6-O7 -63°; C5-C6-O7-H19 166°,4.60
5,O1-C2-O3-H13 1°; O1-C2-C4-C5 74°; C2-C4-C5-C6 64°; C4-C5-C6-O7 75°; C5-C6-O7-H19 -58°; hydrogen bond O7-H···O8 2.16 Å,5.82

FC(F)[C@@H]1CCc2ccccc2C1:

conformer,shape,ΔE (kJ/mol)
1,F1-C2-C4-C5 62°,0.00
2,F1-C2-C4-C5 -174°,1.48
3,F1-C2-C4-C5 -52°,9.31